Computed geometry (gas phase, Å, at the energy minimum):

21
C5H9N3O4
H 0.77 -2.71 2.16
H -1.73 2.13 -3.31
H -0.60 1.07 -4.13
N -0.44 -1.60 3.44
C 0.85 -1.75 2.65
O -0.74 -2.55 4.14
H -0.23 2.80 -3.97
C -0.40 0.43 -1.43
H -1.48 0.43 -1.31
H 1.21 0.20 2.10
N 1.05 -0.72 1.71
H 1.63 -1.76 3.40
C 0.26 -0.76 0.56
C 0.02 1.68 -2.18
H -0.16 -0.44 -2.05
N 0.28 0.38 -0.17
H 0.96 1.11 -0.01
C -0.67 1.94 -3.48
O -1.06 -0.55 3.35
O -0.37 -1.75 0.25
O 0.86 2.42 -1.72

Structure: CC(=O)CNC(=O)NC[N+](=O)[O-]

11
C3H3N3O2
C -0.36 1.60 0.30
H -1.23 1.21 2.20
H -0.47 2.67 0.22
N -0.52 -0.42 1.20
C 0.05 -0.43 0.01
C 0.54 -1.67 -0.66
O 0.47 -2.76 -0.19
H 1.04 -0.47 -2.02
O 1.09 -1.42 -1.86
N -0.78 0.89 1.36
N 0.17 0.79 -0.58

Structure: O=C(O)c1nc[nH]n1

10
C3H5ClS
H 0.22 -1.12 1.70
H -1.06 1.37 -1.35
C 0.06 0.24 0.06
C -0.78 0.40 -0.96
S 0.80 1.62 0.88
C 0.48 -1.08 0.64
H 0.25 2.57 0.13
H 1.56 -1.19 0.56
Cl -1.53 -0.91 -1.80
H -0.00 -1.90 0.12

Structure: C/C(S)=C\Cl

22
C6H13ClO2
H -0.54 -2.22 0.74
H -2.71 -0.61 2.16
C 2.42 1.27 -1.53
C -0.69 -0.10 0.36
H 2.65 0.34 -2.04
H -2.42 -2.34 2.37
H -2.98 -2.55 0.15
O -3.20 -1.71 0.55
H 2.40 3.13 -2.05
C -0.89 -1.32 1.25
H 0.31 1.17 -1.88
H -0.28 -1.22 2.15
C 0.99 1.21 -1.03
H 3.10 1.37 -0.67
H 1.40 0.19 0.80
C -2.34 -1.51 1.66
H 1.09 -0.85 -0.59
O 2.64 2.30 -2.47
H -1.33 -0.19 -0.52
C 0.76 0.06 -0.08
Cl 0.63 2.78 -0.22
H -1.01 0.80 0.89

Structure: OCCCC[C@@H](Cl)CO